Reaction thermochemistry, computed (gas phase, 298.15 K, ±3 kJ/mol)

reaction: type, reaction enthalpy (kJ/mol)
CP(CCl)Sc1nnno1 + Cl → CP(C)Sc1nnno1 + ClCl: reverse of the chlorination of a saturated carbon, 104
CP(C)c1nc[nH]c1Cl + Cl → CP(C)c1c[nH]cn1 + ClCl: reverse of the chlorination of the aromatic ring, 108
CP(C)c1nn[nH]c1[N+](=O)[O-] + O → CP(C)c1c[nH]nn1 + O[N+](=O)[O-]: reverse of the nitration of the aromatic ring with nitric acid, 97
CP(C)c1c[nH]cc1Cl + Cl → CP(C)c1cc[nH]c1 + ClCl: reverse of the chlorination of the aromatic ring, 115
CP(C)c1ccc(Cl)nn1 + Cl → CP(C)c1cccnn1 + ClCl: reverse of the chlorination of the aromatic ring, 122
CP(CCl)c1ccsc1 + Cl → CP(C)c1ccsc1 + ClCl: reverse of the chlorination of a saturated carbon, 112